Computed conformers (gas phase, atoms numbered as in the SMILES, hydrogens last, ±0.4 kJ/mol)

**NCCC(O)(O)C=O**

conformer: shape, ΔE (kJ/mol)
- 1: H9-N1-C2-C3 76°; N1-C2-C3-C4 65°; C2-C3-C4-O5 59°; C3-C4-O5-H15 143°; C3-C4-O6-H16 39°; hydrogen bond O5-H···O8 2.11 Å; hydrogen bond O6-H···N1 1.90 Å, 0.0
- 2: H9-N1-C2-C3 74°; N1-C2-C3-C4 67°; C2-C3-C4-O5 -50°; C3-C4-O5-H15 15°; C3-C4-O6-H16 149°; hydrogen bond O5-H···N1 1.82 Å, 5.5
- 3: H9-N1-C2-C3 -171°; N1-C2-C3-C4 70°; C2-C3-C4-O5 -37°; C3-C4-O5-H15 -5°; C3-C4-O6-H16 -144°; hydrogen bond O5-H···N1 1.86 Å; hydrogen bond O6-H···O8 2.10 Å, 10.1
- 4: H9-N1-C2-C3 -173°; N1-C2-C3-C4 72°; C2-C3-C4-O5 175°; C3-C4-O5-H15 121°; C3-C4-O6-H16 151°; hydrogen bond O5-H···O8 1.97 Å, 14.2

**O/N=C/C1CCOCC1**

- 1: H10-O1-N2-C3 -180°; N2-C3-C4-C5 -119°; C3 on C4 equatorial, 0.0
- 2: H10-O1-N2-C3 -180°; N2-C3-C4-C5 2°; C3 on C4 equatorial, 1.4
- 3: H10-O1-N2-C3 -179°; N2-C3-C4-C5 120°, 24.4
- 4: H10-O1-N2-C3 -179°; N2-C3-C4-C5 0°, 25.0

**O/N=C\C1CCOCC1**

- 1: H10-O1-N2-C3 -180°; N2-C3-C4-C5 -120°; C3 on C4 equatorial, 0.0
- 2: H10-O1-N2-C3 -178°; N2-C3-C4-C5 -79°, 22.8
- 3: H10-O1-N2-C3 -179°; N2-C3-C4-C5 159°, 23.0
- 4: H10-O1-N2-C3 180°; N2-C3-C4-C5 -65°, 29.4

**C=C(C#CC)CO/C=C/C#N**

- 1: C1-C2-C6-O7 0°; C2-C6-O7-C8 180°; C6-O7-C8-C9 0°, 0.0
- 2: C1-C2-C6-O7 -8°; C2-C6-O7-C8 -81°; C6-O7-C8-C9 6°, 0.5
- 3: C1-C2-C6-O7 -8°; C2-C6-O7-C8 -81°; C6-O7-C8-C9 6°, 0.6
- 4: C1-C2-C6-O7 118°; C2-C6-O7-C8 178°; C6-O7-C8-C9 1°, 2.9
- 5: C1-C2-C6-O7 -118°; C2-C6-O7-C8 -178°; C6-O7-C8-C9 -1°, 3.0

**C=C(C#CC)CO/C=C\C#N**

- 1: C1-C2-C6-O7 -5°; C2-C6-O7-C8 -80°; C6-O7-C8-C9 173°, 0.0
- 2: C1-C2-C6-O7 0°; C2-C6-O7-C8 180°; C6-O7-C8-C9 0°, 2.6
- 3: C1-C2-C6-O7 129°; C2-C6-O7-C8 -67°; C6-O7-C8-C9 162°, 2.6
- 4: C1-C2-C6-O7 1°; C2-C6-O7-C8 -176°; C6-O7-C8-C9 -178°, 3.0
- 5: C1-C2-C6-O7 131°; C2-C6-O7-C8 -74°; C6-O7-C8-C9 -16°, 3.8

**NCCC(=O)/C=C/B(O)O**

- 1: H11-N1-C2-C3 -168°; N1-C2-C3-C4 -67°; C2-C3-C4-O5 -3°; C3-C4-C6-C7 0°; C6-C7-B8-O9 3°, 0.0
- 2: H11-N1-C2-C3 -61°; N1-C2-C3-C4 66°; C2-C3-C4-O5 2°; C3-C4-C6-C7 -1°; C6-C7-B8-O9 -8°, 3.4
- 3: H11-N1-C2-C3 68°; N1-C2-C3-C4 176°; C2-C3-C4-O5 -3°; C3-C4-C6-C7 0°; C6-C7-B8-O9 -180°, 6.5